# Isomers (calculated, isolated molecules, 298.15 K)

## C5H7FO2S (±0.8 kJ/mol)

isomer                  enthalpy above the lowest of these (kJ/mol)
CS[C@@H](O)/C=C/C(=O)F  0
CS[C@@H](O)/C=C\C(=O)F  12

## C10H11F2NO (±1 kJ/mol)

isomer                   enthalpy above the lowest of these (kJ/mol)
Nc1ccc(/C=C/OCC(F)F)cc1  0
Nc1ccc(/C=C\OCC(F)F)cc1  1

## C8H10O4S2 (±3 kJ/mol)

isomer                           enthalpy above the lowest of these (kJ/mol)
CS(=O)(=O)CS(=O)(=O)c1ccccc1     0
COS(=O)(=O)c1cccc([S@@](C)=O)c1  43
C[S@@](=O)COS(=O)(=O)c1ccccc1    49